# Conformers of C1CC1[C@H]1CC[C@H]([C@@H]2CO2)CC1 (calculated, gas phase, atoms numbered as in the SMILES, hydrogens last, machine-learned potential, ±0.4 kJ/mol)

conformer: shape, energy above the lowest (kJ/mol)
1: C2-C3-C4-C5 84°; C6-C7-C8-C9 144°; C3 on C4 equatorial; C8 on C7 equatorial, 0.0
2: C2-C3-C4-C5 84°; C6-C7-C8-C9 19°; C3 on C4 equatorial; C8 on C7 equatorial, 3.2
3: C2-C3-C4-C5 83°; C6-C7-C8-C9 -100°; C3 on C4 equatorial; C8 on C7 equatorial, 3.7
4: C2-C3-C4-C5 -45°; C6-C7-C8-C9 143°; C3 on C4 equatorial; C8 on C7 equatorial, 6.9
5: C2-C3-C4-C5 -152°; C6-C7-C8-C9 18°; C3 on C4 equatorial; C8 on C7 equatorial, 10.3